Electron affinities of radicals, calculated (isolated molecules, 298.15 K, ±1.8 kJ/mol):

radical,anion,electron affinity (kJ/mol)
O=C1CC(Cl)C[N]1,O=C1CC(Cl)C[N-]1,289.5